Calculated bonds broken and formed (isolated molecules, 298.15 K, bond dissociation enthalpies in kJ/mol, ±2 kJ/mol):

COC=CS(C)=O + hydrogen chloride (Cl) → COC=CS(=O)CCl + hydrogen ([H][H]); broken C-H in COC=CS(C)=O 425, Cl-H in hydrogen chloride (Cl) 431; formed C-Cl in COC=CS(=O)CCl 343, H-H in hydrogen ([H][H]) 435; ΔH 856 - 778 = 78 kJ/mol

Nc1nc(=O)[nH]cc1Cl + chloromethane (CCl) → Cc1c[nH]c(=O)nc1N + chlorine (ClCl); broken C-Cl in Nc1nc(=O)[nH]cc1Cl 410, C-Cl in chloromethane (CCl) 350; formed C-C in Cc1c[nH]c(=O)nc1N 448, Cl-Cl in chlorine (ClCl) 242; ΔH 760 - 690 = 70 kJ/mol